**Conformers, computed (isolated molecules, atoms numbered as in the SMILES, hydrogens last, machine-learned potential, ±0.1 kcal/mol)**

C=CO/N=C(\N)c1cnc(C(=C)N)c2c(C(C)(C)C)c[nH]c12:

conformer,shape,energy above the lowest (kcal/mol)
1,C1-C2-O3-N4 -11°; C2-O3-N4-C5 157°; N4-C5-N6-H26 -155°; N4-C5-C7-C8 -174°; N9-C10-C11-C12 -119°; hydrogen bond N21-H···N4 2.09 Å,0.00
2,C1-C2-O3-N4 -175°; C2-O3-N4-C5 -179°; N4-C5-N6-H26 -154°; N4-C5-C7-C8 -164°; N9-C10-C11-C12 -116°; hydrogen bond N21-H···N4 2.14 Å,0.17
3,C1-C2-O3-N4 177°; C2-O3-N4-C5 178°; N4-C5-N6-H26 154°; N4-C5-C7-C8 165°; N9-C10-C11-C12 105°; hydrogen bond N21-H···N4 2.13 Å,2.77

C=CO/N=C/[C@@]1(NC(C)=O)CO1:

conformer,shape,energy above the lowest (kcal/mol)
1,C1-C2-O3-N4 177°; C2-O3-N4-C5 179°; N4-C5-C6-N7 -1°; C5-C6-N7-C8 102°; C6-N7-C8-C9 -171°,0.00
2,C1-C2-O3-N4 -2°; C2-O3-N4-C5 178°; N4-C5-C6-N7 -1°; C5-C6-N7-C8 101°; C6-N7-C8-C9 -168°,0.12
3,C1-C2-O3-N4 -3°; C2-O3-N4-C5 176°; N4-C5-C6-N7 -2°; C5-C6-N7-C8 101°; C6-N7-C8-C9 -168°,0.14

C=CO/N=C/[C@@H]1CCCNC1:

conformer,shape,energy above the lowest (kcal/mol)
1,C1-C2-O3-N4 -179°; C2-O3-N4-C5 180°; N4-C5-C6-C7 -120°; C5 on C6 equatorial,0.00
2,C1-C2-O3-N4 178°; C2-O3-N4-C5 -180°; N4-C5-C6-C7 122°; C5 on C6 equatorial,0.01
3,C1-C2-O3-N4 -1°; C2-O3-N4-C5 179°; N4-C5-C6-C7 122°; C5 on C6 equatorial,0.19
4,C1-C2-O3-N4 0°; C2-O3-N4-C5 -180°; N4-C5-C6-C7 4°; C5 on C6 equatorial,0.31
5,C1-C2-O3-N4 180°; C2-O3-N4-C5 -180°; N4-C5-C6-C7 -121°; C5 on C6 equatorial,0.47